**Reaction enthalpies from bond strengths, calculated (gas phase, 298.15 K, bond dissociation enthalpies in kJ/mol, ±3 kJ/mol)**

CN(C)CC(O)(C#N)c1ccc(N)cc1 + Br -> NBr + CN(C)CC(O)(C#N)c1ccccc1
Broken: N-C in CN(C)CC(O)(C#N)c1ccc(N)cc1 438, Br-H in Br 365
Formed: N-Br in NBr 218, C-H in CN(C)CC(O)(C#N)c1ccccc1 473
ΔH = 803 - 691 = 112 kJ/mol

O=C(O)C1C=CC=C1 + C -> CO + O=CC1C=CC=C1
Broken: O-C in O=C(O)C1C=CC=C1 455, C-H in C 438
Formed: O-C in CO 384, C-H in O=CC1C=CC=C1 380
ΔH = 893 - 764 = 129 kJ/mol

CC(=O)NC(N)=O + [H][H] -> C + NC(=O)NC=O
Broken: C-C in CC(=O)NC(N)=O 378, H-H in [H][H] 435
Formed: C-H in C 438, C-H in NC(=O)NC=O 399
ΔH = 813 - 837 = -24 kJ/mol

CC(=O)Nc1cc(OC(C)=O)cc(C(=O)O)n1 + F -> O=C(O)F + CC(=O)Nc1cc(OC(C)=O)ccn1
Broken: C-C in CC(=O)Nc1cc(OC(C)=O)cc(C(=O)O)n1 428, F-H in F 570
Formed: C-F in O=C(O)F 509, C-H in CC(=O)Nc1cc(OC(C)=O)ccn1 454
ΔH = 998 - 963 = 35 kJ/mol

NC(=O)CC(=O)Cc1ccc(Cl)cc1 + Br -> Clc1ccc(Br)cc1 + CC(=O)CC(N)=O
Broken: C-C in NC(=O)CC(=O)Cc1ccc(Cl)cc1 406, Br-H in Br 365
Formed: C-Br in Clc1ccc(Br)cc1 344, C-H in CC(=O)CC(N)=O 403
ΔH = 771 - 747 = 24 kJ/mol